## Computed electron affinities of radicals (isolated molecules, 298.15 K, machine-learned potential, ±0.5 kcal/mol)

| radical | anion | electron affinity (kcal/mol) |
| --- | --- | --- |
| C=CC[N]C=Cc1ccc(C)cc1 | C=CC[N-]C=Cc1ccc(C)cc1 | 38.0 |
| C=CC[N]C=Cc1ccccc1 | C=CC[N-]C=Cc1ccccc1 | 39.6 |
| C=CC[N]C=Cc1ccco1 | C=CC[N-]C=Cc1ccco1 | 36.2 |
| C=CC[N]C=Cc1ccncc1 | C=CC[N-]C=Cc1ccncc1 | 49.4 |